**Reaction enthalpies from bond strengths (computed, isolated molecules, 298.15 K, bond dissociation enthalpies in kcal/mol, ±0.6 kcal/mol)**

COc1ccc2ccc(C(C)=O)nc2c1 + ammonia, N -> COc1ccc2ccc(N)nc2c1 + acetaldehyde, CC=O
Broken: C-C in COc1ccc2ccc(C(C)=O)nc2c1 93.1, N-H in ammonia, N 107.2
Formed: C-N in COc1ccc2ccc(N)nc2c1 104.8, C-H in acetaldehyde, CC=O 89.1
ΔH = 200.3 - 193.9 = 6.4 kcal/mol

CC(C)(C)c1cccc2ccc([N+](=O)[O-])cc12 + hydrogen bromide, Br -> O=[N+]([O-])c1ccc2cccc(Br)c2c1 + isobutane, CC(C)C
Broken: C-C in CC(C)(C)c1cccc2ccc([N+](=O)[O-])cc12 94.8, Br-H in hydrogen bromide, Br 87.2
Formed: C-Br in O=[N+]([O-])c1ccc2cccc(Br)c2c1 82.0, C-H in isobutane, CC(C)C 96.8
ΔH = 182.0 - 178.8 = 3.2 kcal/mol